# Enthalpies of isomers of C8H12O5S, computed (gas phase, 298.15 K, ±1 kJ/mol)

isomer	relative enthalpy (kJ/mol)
C=C[C@H](OC(=O)CC(=O)OC)[S@@](C)=O	0.0
C=C[C@H](OC(=O)CC(=O)OC)[S@](C)=O	0.2